Computed electron affinities of radicals (gas phase, 298.15 K, ±0.02 eV)

radical: anion; electron affinity (eV)
- CC#C[C](O)C(=O)CS: CC#C[C-](O)C(=O)CS; 1.949
- CC#CC([O])C(=O)CS: CC#CC([O-])C(=O)CS; 2.894
- CC#CC(O)C(=O)[CH]S: CC#CC(O)C(=O)[CH-]S; 2.164
- CC#CC(O)C(=O)C[S]: CC#CC(O)C(=O)C[S-]; 2.852
- CC#C[C](O)C(C)=O: CC#C[C-](O)C(C)=O; 1.586
- CC#CC([O])C(C)=O: CC#CC([O-])C(C)=O; 2.555
- [CH2]C(=O)C(O)C#CC: [CH2-]C(=O)C(O)C#CC; 2.355